# Electron affinities of radicals (computed, isolated molecules, 298.15 K, from a machine-learned potential, ±2 kJ/mol)

radical: anion | electron affinity (kJ/mol)
Cc1ccc([NH])[nH]1: Cc1ccc([NH-])[nH]1 | 80.1
CSc1ccc([NH])[nH]1: CSc1ccc([NH-])[nH]1 | 117.8
CC1=CC=C(N)[N]1: Cc1ccc(N)[n-]1 | 135.2
CSC1=CC=C(N)[N]1: CSc1ccc(N)[n-]1 | 161.8
CC1=CC=C(C2CC2)[N]1: Cc1ccc(C2CC2)[n-]1 | 176.7
CSC1=CC=C(F)[N]1: CSc1ccc(F)[n-]1 | 203.1
CC1=CC=C(C(N)=O)[N]1: Cc1ccc(C(N)=O)[n-]1 | 249.9
CC1=CC=C(C(=O)O)[N]1: Cc1ccc(C(=O)O)[n-]1 | 252.4
Cc1ccc(C([NH])=O)[nH]1: Cc1ccc(C([NH-])=O)[nH]1 | 283.2
Cc1ccc(C([O])=O)[nH]1: Cc1ccc(C(=O)[O-])[nH]1 | 348.5